# Conformers (calculated, isolated molecules, atoms numbered as in the SMILES, hydrogens last, from a machine-learned potential, ±0.4 kJ/mol)

## CC(=O)C[C@@H]1C(=O)N[C@@H]1Cl

conformer	shape	ΔE (kJ/mol)
1	C1-C2-C4-C5 -167°; C2-C4-C5-C6 173°	0.00
2	C1-C2-C4-C5 129°; C2-C4-C5-C6 -82°	8.63

## CC(=O)C[C@@H]1C(=O)N[C@@H]1O

conformer	shape	ΔE (kJ/mol)
1	C1-C2-C4-C5 -112°; C2-C4-C5-C6 28°; N8-C9-O10-H19 -57°; hydrogen bond O10-H···O3 1.82 Å	0.00
2	C1-C2-C4-C5 159°; C2-C4-C5-C6 168°; N8-C9-O10-H19 -174°; hydrogen bond O10-H···O3 2.18 Å	7.10
3	C1-C2-C4-C5 -166°; C2-C4-C5-C6 177°; N8-C9-O10-H19 -38°	15.64

## CC(=O)C[C@@H]1C(=O)N[C@@H]1OC(C)=O

conformer	shape	ΔE (kJ/mol)
1	C1-C2-C4-C5 -171°; C2-C4-C5-C6 172°; N8-C9-O10-C11 71°; C9-O10-C11-C12 177°	0.00
2	C1-C2-C4-C5 -169°; C2-C4-C5-C6 171°; N8-C9-O10-C11 71°; C9-O10-C11-C12 177°	0.05
3	C1-C2-C4-C5 103°; C2-C4-C5-C6 -80°; N8-C9-O10-C11 69°; C9-O10-C11-C12 179°	7.94
4	C1-C2-C4-C5 -154°; C2-C4-C5-C6 -160°; N8-C9-O10-C11 -179°; C9-O10-C11-C12 -177°	12.05

## CC(=O)C[C@@H]1C(=O)N[C@H]1OC(C)=O

conformer	shape	ΔE (kJ/mol)
1	C1-C2-C4-C5 172°; C2-C4-C5-C6 169°; N8-C9-O10-C11 -71°; C9-O10-C11-C12 -178°	0.00
2	C1-C2-C4-C5 -173°; C2-C4-C5-C6 48°; N8-C9-O10-C11 172°; C9-O10-C11-C12 178°	0.46
3	C1-C2-C4-C5 -164°; C2-C4-C5-C6 46°; N8-C9-O10-C11 -69°; C9-O10-C11-C12 179°	0.86
4	C1-C2-C4-C5 -105°; C2-C4-C5-C6 47°; N8-C9-O10-C11 -69°; C9-O10-C11-C12 -179°	2.11

## CC(=O)C[C@@H]1C(=O)N[C@@H]1c1ccc(C)cc1

conformer	shape	ΔE (kJ/mol)
1	C1-C2-C4-C5 -159°; C2-C4-C5-C6 174°; N8-C9-C10-C11 -17°	0.00
2	C1-C2-C4-C5 -158°; C2-C4-C5-C6 174°; N8-C9-C10-C11 -17°	0.01
3	C1-C2-C4-C5 -156°; C2-C4-C5-C6 173°; N8-C9-C10-C11 166°	0.10
4	C1-C2-C4-C5 103°; C2-C4-C5-C6 -80°; N8-C9-C10-C11 164°	10.94

## CC(=O)C[C@@H]1C(=O)N[C@@H]1c1ccc(Cl)cc1

conformer	shape	ΔE (kJ/mol)
1	C1-C2-C4-C5 -164°; C2-C4-C5-C6 175°; N8-C9-C10-C11 167°	0.00
2	C1-C2-C4-C5 103°; C2-C4-C5-C6 -80°; N8-C9-C10-C11 165°	11.74